**Geometry and vibrations of CC(=O)N[C@H]1CC[C@H](CN)C[C@H]1N(C)C, C11H23N3O, computed (gas phase, Å, at the energy minimum)**

38
CC(=O)N[C@H]1CC[C@H](CN)C[C@H]1N(C)C C11H23N3O
C 2.062 -4.307 -0.052
C 1.296 -3.240 -0.795
O 0.919 -3.402 -1.947
N 1.060 -2.099 -0.108
C 0.360 -0.980 -0.693
C -1.154 -1.175 -0.702
C -1.836 0.043 -1.309
C -1.501 1.314 -0.536
C -2.181 2.520 -1.167
N -1.965 3.732 -0.375
C 0.016 1.519 -0.482
C 0.847 0.311 -0.016
N 1.034 0.159 1.437
C -0.152 0.337 2.264
C 2.085 1.041 1.921
H 1.469 -5.219 -0.047
H 2.982 -4.514 -0.594
H 2.302 -4.025 0.971
H 1.392 -1.968 0.834
H 0.666 -0.921 -1.742
H -1.523 -1.352 0.310
H -1.369 -2.072 -1.284
H -2.918 -0.101 -1.337
H -1.507 0.157 -2.348
H -1.894 1.220 0.478
H -3.256 2.336 -1.202
H -1.837 2.613 -2.206
H -2.576 4.471 -0.695
H -1.021 4.072 -0.500
H 0.261 2.379 0.146
H 0.347 1.768 -1.497
H 1.862 0.461 -0.390
H 0.109 0.097 3.294
H -0.945 -0.337 1.953
H -0.538 1.364 2.245
H 1.831 2.106 1.819
H 2.261 0.842 2.977
H 3.008 0.852 1.377

Vibrational wavenumbers, cm⁻¹: 40, 53, 65, 74, 91, 107, 117, 151, 198, 211, 238, 247, 270, 274, 286, 301, 314, 382, 394, 408, 435, 462, 489, 526, 543, 609, 636, 677, 724, 752, 809, 841, 867, 885, 936, 960, 974, 988, 1011, 1022, 1050, 1060, 1067, 1070, 1106, 1116, 1121, 1123, 1148, 1178, 1180, 1200, 1204, 1230, 1254, 1260, 1287, 1290, 1313, 1321, 1345, 1353, 1360, 1375, 1392, 1404, 1407, 1414, 1430, 1436, 1446, 1476, 1481, 1482, 1490, 1492, 1495, 1505, 1511, 1512, 1515, 1527, 1538, 1663, 1729, 2956, 2964, 2976, 3000, 3008, 3030, 3044, 3050, 3055, 3056, 3063, 3066, 3075, 3078, 3083, 3099, 3122, 3142, 3145, 3152, 3511, 3593, 3599
Zero-point energy: 906.7 kJ/mol
Entropy at 298.15 K (vibrations below 60 cm^-1 counted as 60): 545.4 J/(mol K)
Rotational constants (GHz): 0.929, 0.360, 0.287